Computed vibrations (isolated molecules, harmonic):

**C=C[C@@H]1NC(=O)[C@@H]1[Si](C)(C)C, C8H15NOSi**

Vibrational wavenumbers, cm⁻¹: 35, 55, 73, 97, 118, 150, 154, 170, 175, 193, 220, 225, 245, 314, 338, 404, 444, 493, 582, 649, 683, 686, 697, 711, 715, 760, 782, 803, 855, 868, 874, 896, 946, 961, 1013, 1021, 1048, 1130, 1150, 1179, 1223, 1278, 1289, 1290, 1297, 1312, 1353, 1378, 1457, 1461, 1463, 1469, 1469, 1472, 1479, 1691, 1836, 3026, 3028, 3029, 3048, 3069, 3107, 3108, 3111, 3116, 3118, 3121, 3144, 3171, 3238, 3617
Zero-point energy: 563.3 kJ/mol
Entropy at 298.15 K (vibrations below 60 cm^-1 counted as 60): 499.0 J/(mol K)
Rotational constants (GHz): 1.089, 0.880, 0.593

**C=C[C@@H]1NC(=O)[C@H]1[Si](C)(C)C, C8H15NOSi**

Vibrational wavenumbers, cm⁻¹: 38, 48, 75, 98, 101, 145, 160, 167, 174, 183, 204, 236, 262, 286, 326, 400, 436, 503, 584, 649, 675, 681, 700, 709, 727, 762, 771, 822, 863, 871, 884, 904, 944, 958, 1012, 1018, 1056, 1104, 1141, 1185, 1234, 1261, 1290, 1291, 1297, 1311, 1353, 1379, 1457, 1460, 1461, 1467, 1469, 1472, 1478, 1692, 1836, 3026, 3027, 3028, 3040, 3080, 3108, 3109, 3111, 3113, 3113, 3118, 3143, 3155, 3240, 3614
Zero-point energy: 562.8 kJ/mol
Entropy at 298.15 K (vibrations below 60 cm^-1 counted as 60): 501.6 J/(mol K)
Rotational constants (GHz): 1.175, 0.759, 0.560